Computed enthalpies of isomers (gas phase, 298.15 K)

C8H15N (±0.19 kcal/mol)

isomer: relative enthalpy (kcal/mol)
C/C(=C\CN)C1CCC1: 0.0
C/C(=C/CN)C1CCC1: 1.0

C11H18N4O3S2 (±0.3 kcal/mol)

CCO[C@@H]1C[C@@H](OC(=O)c2csnn2)C[C@H](SCN)N1: 0.0
CCO[C@@H]1C[C@@H](OC(=O)c2csnn2)C[C@@H](SCN)N1: 1.8
CCO[C@@H]1C[C@H](OC(=O)c2csnn2)C[C@@H](SCN)N1: 2.9
CCO[C@@H]1C[C@H](OC(=O)c2csnn2)C[C@H](SCN)N1: 4.6

C8H11FO (±0.2 kcal/mol)

C=C/C=C/CO[C@@H](F)C=C: 0.0
C=C/C=C\CO[C@@H](F)C=C: 1.2

C13H18O2 (±0.7 kcal/mol)

CC(C)(C)c1cccc(CCC(=O)O)c1: 0.0
COC(=O)c1cccc(CC(C)(C)C)c1: 7.8
CC(=O)OCc1cccc(C(C)(C)C)c1: 8.8
COC(=O)CCc1cccc(C(C)C)c1: 10.8

C4H6F3OP (±0.19 kcal/mol)

FC(F)(F)[P@@H]C[C@H]1CO1: 0.0
FC(F)(F)[P@@H]C[C@@H]1CO1: 0.0

C11H18O3 (±0.2 kcal/mol)

CC(=O)C[C@@H]1C(=O)OC[C@H]1C(C)(C)C: 0.0
CC(=O)C[C@@H]1C(=O)OC[C@@H]1C(C)(C)C: 3.7